Electron affinities of radicals, calculated (gas phase, 298.15 K, ±0.4 kcal/mol):

radical: anion, electron affinity (kcal/mol)
[NH]CC(N)CC1CCC1: [NH-]CC(N)CC1CCC1, 23.1
[NH]CC(N)CO: [NH-]CC(N)CO, 26.8
[NH]C(CN)CC1CCC1: [NH-]C(CN)CC1CCC1, 27.0
[NH]CC(N)COC(F)(F)F: [NH-]CC(N)COC(F)(F)F, 31.4
[NH]CC(N)O: [NH-]CC(N)O, 32.3
[NH]CC(N)C[N+](=O)[O-]: [NH-]CC(N)C[N+](=O)[O-], 34.9
[NH]C(O)CN: [NH-]C(O)CN, 36.4
[NH]C(CN)CO: [NH-]C(CN)CO, 36.4
[NH]C(CN)COC(F)(F)F: [NH-]C(CN)COC(F)(F)F, 37.2
[NH]CC(N)[N+](=O)[O-]: [NH-]CC(N)[N+](=O)[O-], 38.4
[NH]C(CN)C[N+](=O)[O-]: [NH-]C(CN)C[N+](=O)[O-], 41.3
NCC(N)C[O]: NCC(N)C[O-], 50.1
NCC(N)[O]: NCC(N)[O-], 52.8